## Calculated bond dissociation enthalpies (isolated molecules, 298.15 K, from a machine-learned potential, ±2 kJ/mol)

### [C-]#[N+]CN(C)C

bond: radicals formed | bond dissociation enthalpy (kJ/mol)
C-N: [C-]#[N+][CH2] + C[N]C | 322.6
C-N: [C-]#[N+]C[N]C + methyl radical, [CH3] | 345.9
C-H: [C-]#[N+][CH]N(C)C + hydrogen atom, [H] | 371.2
C-H: [C-]#[N+]CN([CH2])C + hydrogen atom, [H] | 397.3

### O=CCOC(=O)OCCl

C-C: formyl radical, [CH]=O + [CH2]OC(=O)OCCl | 340.4
C-O: [CH2]C=O + [O]C(=O)OCCl | 341.1
C-O: [O]CC=O + O=[C]OCCl | 429.3
C-O: O=[C]OCC=O + [O]CCl | 418.3
C-O: [O]C(=O)OCC=O + [CH2]Cl | 366.8
C-Cl: [CH2]OC(=O)OCC=O + chlorine atom, [Cl] | 347.2
C-H: O=[C]COC(=O)OCCl + hydrogen atom, [H] | 375.9
C-H: O=C[CH]OC(=O)OCCl + hydrogen atom, [H] | 378.4
C-H: O=CCOC(=O)O[CH]Cl + hydrogen atom, [H] | 416.5

### CC(=O)NN1CCOC(O)C1

C-C: methyl radical, [CH3] + O=[C]NN1CCOC(O)C1 | 365.8
C-N: acetyl radical, C[C]=O + [NH]N1CCOC(O)C1 | 316.2
N-N: CC([NH])=O + OC1C[N]CCO1 | 300.0
C-O: CC(=O)NN1C[CH]OCC1 + hydroxyl radical, [OH] | 418.4
C-H: [CH2]C(=O)NN1CCOC(O)C1 + hydrogen atom, [H] | 410.9
N-H: CC(=O)[N]N1CCOC(O)C1 + hydrogen atom, [H] | 354.4
C-H: CC(=O)NN1[CH]COC(O)C1 + hydrogen atom, [H] | 398.6
C-H: CC(=O)NN1C[CH]OC(O)C1 + hydrogen atom, [H] | 407.8
C-H: CC(=O)NN1CCO[C](O)C1 + hydrogen atom, [H] | 396.7
O-H: CC(=O)NN1CCOC([O])C1 + hydrogen atom, [H] | 446.5
C-H: CC(=O)NN1[CH]C(O)OCC1 + hydrogen atom, [H] | 406.6

### C=Cc1cc(C(C)C)nc(NC(C)=O)n1

C-C: vinyl radical, [CH]=C + CC(=O)Nc1n[c]cc(C(C)C)n1 | 472.2
C-C: C=Cc1c[c]nc(NC(C)=O)n1 + isopropyl radical, C[CH]C | 414.4
C-C: C=Cc1cc([CH]C)nc(NC(C)=O)n1 + methyl radical, [CH3] | 326.6
C-N: C=Cc1cc(C(C)C)n[c]n1 + CC([NH])=O | 471.0
C-N: C=Cc1cc(C(C)C)nc([NH])n1 + acetyl radical, C[C]=O | 387.5
C-C: C=Cc1cc(C(C)C)nc(N[C]=O)n1 + methyl radical, [CH3] | 370.1
C-H: [CH]=Cc1cc(C(C)C)nc(NC(C)=O)n1 + hydrogen atom, [H] | 471.4
C-H: C=[C]c1cc(C(C)C)nc(NC(C)=O)n1 + hydrogen atom, [H] | 465.7
C-H: C=Cc1[c]c(C(C)C)nc(NC(C)=O)n1 + hydrogen atom, [H] | 482.8
C-H: C=Cc1cc([C](C)C)nc(NC(C)=O)n1 + hydrogen atom, [H] | 363.7
C-H: [CH2]C(C)c1cc(C=C)nc(NC(C)=O)n1 + hydrogen atom, [H] | 427.6
N-H: C=Cc1cc(C(C)C)nc([N]C(C)=O)n1 + hydrogen atom, [H] | 446.5
C-H: [CH2]C(=O)Nc1nc(C=C)cc(C(C)C)n1 + hydrogen atom, [H] | 410.8

### N#CCCOC(F)(F)F

C-C: [C]#N + [CH2]COC(F)(F)F | 500.0
C-C: [CH2]C#N + [CH2]OC(F)(F)F | 344.3
C-O: [CH2]CC#N + [O]C(F)(F)F | 409.7
C-O: N#CCC[O] + F[C](F)F | 434.5
C-F: N#CCCO[C](F)F + fluorine atom, [F] | 536.3
C-H: N#C[CH]COC(F)(F)F + hydrogen atom, [H] | 396.6
C-H: N#CC[CH]OC(F)(F)F + hydrogen atom, [H] | 419.1

### C[Si](C)(C)C1NC(=O)C1C(F)(F)F

C-Si: methyl radical, [CH3] + C[Si](C)C1NC(=O)C1C(F)(F)F | 389.9
C-Si: C[Si](C)C + O=C1N[CH]C1C(F)(F)F | 367.9
C-C: C[Si](C)(C)C1[CH]C(=O)N1 + F[C](F)F | 405.8
C-F: C[Si](C)(C)C1NC(=O)C1[C](F)F + fluorine atom, [F] | 528.8
C-H: [CH2][Si](C)(C)C1NC(=O)C1C(F)(F)F + hydrogen atom, [H] | 423.0
C-H: C[Si](C)(C)[C]1NC(=O)C1C(F)(F)F + hydrogen atom, [H] | 376.3
N-H: C[Si](C)(C)C1[N]C(=O)C1C(F)(F)F + hydrogen atom, [H] | 431.2
C-H: C[Si](C)(C)C1NC(=O)[C]1C(F)(F)F + hydrogen atom, [H] | 422.1

### CC(=O)C1CCCCC1c1ccccc1

C-C: methyl radical, [CH3] + O=[C]C1CCCCC1c1ccccc1 | 356.6
C-C: acetyl radical, C[C]=O + [CH]1CCCCC1c1ccccc1 | 348.7
C-C: CC(=O)C1[CH]CCCC1 + phenyl radical, [c]1ccccc1 | 431.5
C-H: [CH2]C(=O)C1CCCCC1c1ccccc1 + hydrogen atom, [H] | 403.0
C-H: CC(=O)[C]1CCCCC1c1ccccc1 + hydrogen atom, [H] | 383.4
C-H: CC(=O)C1[CH]CCCC1c1ccccc1 + hydrogen atom, [H] | 416.3
C-H: CC(=O)C1C[CH]CCC1c1ccccc1 + hydrogen atom, [H] | 414.1
C-H: CC(=O)C1CC[CH]CC1c1ccccc1 + hydrogen atom, [H] | 415.4
C-H: CC(=O)C1CCC[CH]C1c1ccccc1 + hydrogen atom, [H] | 412.8
C-H: CC(=O)C1CCCC[C]1c1ccccc1 + hydrogen atom, [H] | 385.4
C-H: CC(=O)C1CCCCC1c1[c]cccc1 + hydrogen atom, [H] | 467.4
C-H: CC(=O)C1CCCCC1c1c[c]ccc1 + hydrogen atom, [H] | 470.3
C-H: CC(=O)C1CCCCC1c1cc[c]cc1 + hydrogen atom, [H] | 472.3

### NC(=O)c1cc(CO)oc1C(=O)O

C-N: amino radical, [NH2] + O=[C]c1cc(CO)oc1C(=O)O | 433.8
C-C: N[C]=O + O=C(O)c1[c]cc(CO)o1 | 460.8
C-C: NC(=O)c1c[c]oc1C(=O)O + [CH2]O | 451.8
C-O: [CH2]c1cc(C(N)=O)c(C(=O)O)o1 + hydroxyl radical, [OH] | 322.0
C-C: NC(=O)c1[c]oc(CO)c1 + O=[C]O | 476.5
C-O: NC(=O)c1cc(CO)oc1[C]=O + hydroxyl radical, [OH] | 458.2
N-H: [NH]C(=O)c1cc(CO)oc1C(=O)O + hydrogen atom, [H] | 478.3
C-H: NC(=O)c1[c]c(CO)oc1C(=O)O + hydrogen atom, [H] | 498.3
C-H: NC(=O)c1cc([CH]O)oc1C(=O)O + hydrogen atom, [H] | 329.6
O-H: NC(=O)c1cc(C[O])oc1C(=O)O + hydrogen atom, [H] | 445.8
O-H: NC(=O)c1cc(CO)oc1C([O])=O + hydrogen atom, [H] | 471.3